Interaction energies, calculated (gas phase, molecules kept rigid in the shapes that they have in contact, zero with the same shapes far apart, from a machine-learned potential, ±0.4 kJ/mol)

chloride ([Cl-]) and indole (c1ccc2[nH]ccc2c1), Cl···H:

distance (Å)	interaction energy (kJ/mol)
1.61	-69.2
1.81	-100.4
2.01	-107.4
2.21	-103.4
2.41	-94.9
2.71	-80.5
3.01	-67.2
3.51	-50.1
4.01	-38.1
5.01	-23.8
6.01	-15.4
8.01	-8.4

CN(CN)N=O and fluoroform (FC(F)F), N···C:

distance (Å)	interaction energy (kJ/mol)
2.68	-11.0
2.88	-20.8
3.08	-22.9
3.28	-21.7
3.48	-19.2
3.78	-15.2
4.08	-11.8
4.58	-7.7
5.08	-5.1
6.08	-2.6
7.08	-1.5
9.08	-0.6

C1CC1C1CC1 and trimethylamine (CN(C)C), C···N:

distance (Å)	interaction energy (kJ/mol)
3.15	-5.5
3.35	-10.9
3.55	-12.1
3.75	-11.4
3.95	-10.0
4.25	-7.7
4.55	-5.7
5.05	-3.4
5.55	-2.1
6.55	-0.8
7.55	-0.4
9.55	-0.1

C[C@@H](F)C(N)=O and methylamine (CN), H···N:

distance (Å)	interaction energy (kJ/mol)
1.59	-18.2
1.79	-36.5
1.99	-40.5
2.19	-38.2
2.39	-33.4
2.69	-25.4
2.99	-18.7
3.49	-10.9
3.99	-6.3
4.99	-2.3
5.99	-0.9
7.99	-0.2

C[C@@H](N)C=O and ethylene oxide (C1CO1), H···O:

distance (Å)	interaction energy (kJ/mol)
1.82	-12.5
2.02	-22.5
2.22	-24.8
2.42	-23.6
2.62	-21.0
2.92	-16.7
3.22	-12.9
3.72	-8.3
4.22	-5.3
5.22	-2.4
6.22	-1.2
8.22	-0.4

C[C@@H](O)[C@@H](O)F and formamide (NC=O), H···O:

distance (Å)	interaction energy (kJ/mol)
1.41	-15.5
1.61	-39.7
1.81	-44.8
2.01	-42.1
2.21	-36.6
2.51	-28.0
2.81	-21.0
3.31	-13.0
3.81	-8.4
4.81	-3.9
5.81	-2.1
7.81	-0.8